**Computed enthalpies of isomers (isolated molecules, 298.15 K)**

**C4H6N2 (±0.3 kcal/mol)**

| isomer | relative enthalpy (kcal/mol) |
| --- | --- |
| N#CC[C@@H]1CN1 | 6.1 |
| N#C[C@@H]1CCN1 | 6.6 |
| C1=CNC=CN1 | 5.6 |
| N#C[C@@H]1C[C@H]1N | 0.0 |
| C#CN1C[C@@H]1N | 48.6 |

**C10H11N5S (±0.3 kcal/mol)**

| isomer | relative enthalpy (kcal/mol) |
| --- | --- |
| N#Cc1nnc2c(n1)[C@@H]1CCNC[C@H]1SC2 | 0.0 |
| N#Cc1nnc2c(n1)[C@@H]1CCNC[C@@H]1SC2 | 2.2 |

**C12H22N2O2 (±0.7 kcal/mol)**

| isomer | relative enthalpy (kcal/mol) |
| --- | --- |
| CC[C@@H]1CC[C@H](C(=O)O[C@H]2CCNC2)CN1 | 0.0 |
| CC(C)[C@@H]1C[C@@H]2C[C@@H](O)N[C@@H]2[C@H](/C=N\O)C1 | 33.3 |
| C1C[C@@H]2CC[C@@H]3CNCO[C@H]3O[C@@H]2CCN1 | 23.9 |

**C10H9F3S2 (±0.2 kcal/mol)**

| isomer | relative enthalpy (kcal/mol) |
| --- | --- |
| C=C[C@@H](S/C=C/C(F)(F)F)c1cccs1 | 0.0 |
| C=C[C@@H](S/C=C\C(F)(F)F)c1cccs1 | 1.8 |

**C10H15N3O3 (±0.7 kcal/mol)**

| isomer | relative enthalpy (kcal/mol) |
| --- | --- |
| CC(=O)NCN(C)c1occ(C)c1/C=N/O | 26.0 |
| COC1(OC(=O)c2cnn[nH]2)CCCCC1 | 0.0 |
| CC(C)[C@@H]1CCCN1C(=O)Oc1cnon1 | 26.9 |
| OCCc1noc(/N=C/[C@@H]2CCCCO2)n1 | 24.2 |
| CN[C@@H]1CCCC[C@@H]1OC(=O)c1ncno1 | 9.8 |
| C#C[C@@]12CCC[C@@H]1CN[C@@](OC)([N+](=O)[O-])N2 | 88.8 |
| O=C(Cc1ncno1)[C@@H]1CCNCCCO1 | 29.3 |

**C8H16O2 (±0.5 kcal/mol)**

| isomer | relative enthalpy (kcal/mol) |
| --- | --- |
| C=CC(O)(O)CC(C)(C)C | 28.1 |
| CC(C)CC(C)(C)C(=O)O | 0.0 |
| C=C(C)C[C@@H](CO)CCO | 37.5 |
| C=CCC(CC)(OC)OC | 49.9 |
| CO[C@H]1CC[C@H](OC)CC1 | 37.5 |
| C=CCCC(O)(O)C(C)C | 25.7 |

**C14H22O2S (±0.7 kcal/mol)**

| isomer | relative enthalpy (kcal/mol) |
| --- | --- |
| C=C[C@@H]1C[C@@H](CO)[C@@H]2C[C@H](C)CCS[C@]12C=O | 19.1 |
| O=C(C1CCCCCC1)[C@@H]1SC[C@H]2CCO[C@H]21 | 6.4 |
| O=C(O[C@@]12CCCS[C@@H]1CC2)C1CCCCC1 | 0.0 |
| O=C(OC[C@@H]1CC[C@H]2CCC[C@@H]2C1)[C@H]1CCS1 | 2.6 |

**C20H26O2 (±0.9 kcal/mol)**

| isomer | relative enthalpy (kcal/mol) |
| --- | --- |
| CC(C)[C@@H](Cc1ccco1)C1(Oc2ccccc2)CCCC1 | 8.8 |
| CC(C)[C@@H]1CCc2c(C=O)cccc2[C@@H]1CC(=O)C1CCC1 | 0.0 |